Electron affinities of radicals, calculated (isolated molecules, 298.15 K, from a machine-learned potential, ±0.02 eV)

radical	anion	electron affinity (eV)
CP(C)(=O)c1ncccc1C[NH]	CP(C)(=O)c1ncccc1C[NH-]	1.327